**Tautomeric equilibria, calculated (isolated molecules, 298.15 K, machine-learned potential, ±3 kJ/mol)**

tautomer A	tautomer B	ΔH (A to B) (kJ/mol)	ΔG (A to B) (kJ/mol)	B at equilibrium (%)
COc1cc2cccc(C(=O)O)c2[nH]1	COC1=CC2=CC=CC(C(=O)O)C2=N1	153	152	<1
COc1cc2cccc(C(C)=O)c2[nH]1	C=C(O)c1cccc2cc(OC)[nH]c12	67	68	<1
COc1cc2cccc(C(C)=O)c2[nH]1	C=C(O)C1C=CC=C2C=C(OC)N=C21	200	201	<1
COc1cc2cccc(C(C)=O)c2[nH]1	COC1=CC2=CC=CC(C(C)=O)C2=N1	160	157	<1
COc1cc2cccc(C(C)=O)c2[nH]1	COC1=Cc2cccc(=C(C)O)c2=N1	79	79	<1
COc1cc2cccc(NC(C)=O)c2[nH]1	COc1cc2cccc(N=C(C)O)c2[nH]1	47	48	<1
COc1cc2cccc(NC(C)=O)c2[nH]1	C=C(O)Nc1cccc2cc(OC)[nH]c12	105	106	<1
COc1cc2cccc([N+](=O)[O-])c2[nH]1	COC1=CC2=CC=CC([N+](=O)[O-])C2=N1	166	163	<1
COc1cccc2cc(C(=O)O)[nH]c12	COc1cccc2c1=NC(C(=O)O)C=2	138	138	<1
COc1cccc2cc(C(=O)O)[nH]c12	COc1cccc2c1=NC(=C(O)O)C=2	139	141	<1
COc1cccc2cc(C(C)=O)[nH]c12	C=C(O)C1C=c2cccc(OC)c2=N1	190	193	<1
COc1cccc2cc(C(C)=O)[nH]c12	COc1cccc2c1=NC(=C(C)O)C=2	100	103	<1
COc1cccc2cc(C(C)=O)[nH]c12	C=C(O)c1cc2cccc(OC)c2[nH]1	61	64	<1
COc1cccc2cc(C(C)=O)[nH]c12	COc1cccc2c1=NC(C(C)=O)C=2	143	144	<1
COc1cccc2cc(N)[nH]c12	COc1cccc2c1NC(=N)C2	8	7	5
COc1cccc2cc(N)[nH]c12	COc1cccc2c1N=C(N)C2	7	9	3
COc1cccc2cc(NC(C)=O)[nH]c12	COc1cccc2c1N=C(NC(C)=O)C2	22	22	<1
COc1cccc2cc(NC(C)=O)[nH]c12	C=C(O)N=C1Cc2cccc(OC)c2N1	107	110	<1
COc1cccc2cc(NC(C)=O)[nH]c12	C=C(O)NC1=Nc2c(cccc2OC)C1	102	106	<1
COc1cccc2cc(NC(C)=O)[nH]c12	COc1cccc2c1N=C(N=C(C)O)C2	40	43	<1